## Bond dissociation enthalpies, calculated (isolated molecules, 298.15 K, some bonds left out, ±1.8 kJ/mol)

### C=CCC(C)=[N+]=[N-]

{"bond": "C-C", "radicals_formed": "[CH]=C (vinyl radical) + [CH2]C(C)=[N+]=[N-]", "bond_dissociation_enthalpy_kj_per_mol": 296.8}
{"bond": "C-C", "radicals_formed": "C=CC[C]=[N+]=[N-] + [CH3] (methyl radical)", "bond_dissociation_enthalpy_kj_per_mol": 358.8}
{"bond": "C-H", "radicals_formed": "[CH]=CCC(C)=[N+]=[N-] + [H] (hydrogen atom)", "bond_dissociation_enthalpy_kj_per_mol": 465.5}
{"bond": "C-H", "radicals_formed": "C=[C]CC(C)=[N+]=[N-] + [H] (hydrogen atom)", "bond_dissociation_enthalpy_kj_per_mol": 451.7}
{"bond": "C-H", "radicals_formed": "C=C[CH]C(C)=[N+]=[N-] + [H] (hydrogen atom)", "bond_dissociation_enthalpy_kj_per_mol": 303.2}
{"bond": "C-H", "radicals_formed": "[CH2]C(CC=C)=[N+]=[N-] + [H] (hydrogen atom)", "bond_dissociation_enthalpy_kj_per_mol": 307.4}

### C=CCCC=[N+]=[N-]

{"bond": "C-C", "radicals_formed": "[CH]=C (vinyl radical) + [CH2]CC=[N+]=[N-]", "bond_dissociation_enthalpy_kj_per_mol": 421.3}
{"bond": "C-C", "radicals_formed": "[CH2]C=C (allyl radical) + [CH2]C=[N+]=[N-]", "bond_dissociation_enthalpy_kj_per_mol": 236.4}
{"bond": "C-C", "radicals_formed": "[CH2]CC=C + [CH]=[N+]=[N-]", "bond_dissociation_enthalpy_kj_per_mol": 360.1}
{"bond": "C-H", "radicals_formed": "[CH]=CCCC=[N+]=[N-] + [H] (hydrogen atom)", "bond_dissociation_enthalpy_kj_per_mol": 464.8}
{"bond": "C-H", "radicals_formed": "C=[C]CCC=[N+]=[N-] + [H] (hydrogen atom)", "bond_dissociation_enthalpy_kj_per_mol": 451.0}
{"bond": "C-H", "radicals_formed": "C=C[CH]CC=[N+]=[N-] + [H] (hydrogen atom)", "bond_dissociation_enthalpy_kj_per_mol": 359.6}
{"bond": "C-H", "radicals_formed": "C=CC[CH]C=[N+]=[N-] + [H] (hydrogen atom)", "bond_dissociation_enthalpy_kj_per_mol": 308.6}
{"bond": "C-H", "radicals_formed": "C=CCC[C]=[N+]=[N-] + [H] (hydrogen atom)", "bond_dissociation_enthalpy_kj_per_mol": 398.2}